Tautomeric equilibria (computed, isolated molecules, 298.15 K, from a machine-learned potential, ±0.4 kcal/mol)

{"tautomer_a": "C=CC1C=C(O)N(F)C1", "tautomer_b": "C=CC1CC(=O)N(F)C1", "delta_h_a_to_b_kcal_per_mol": -15.5, "delta_g_a_to_b_kcal_per_mol": -15.4, "b_at_equilibrium": ">99"}
{"tautomer_a": "C=C(O)ONC(=O)O", "tautomer_b": "CC(=O)ONC(=O)O", "delta_h_a_to_b_kcal_per_mol": -24.7, "delta_g_a_to_b_kcal_per_mol": -25.9, "b_at_equilibrium": ">99"}
{"tautomer_a": "CC(=O)ON=C(O)O", "tautomer_b": "CC(=O)ONC(=O)O", "delta_h_a_to_b_kcal_per_mol": -12.2, "delta_g_a_to_b_kcal_per_mol": -12.5, "b_at_equilibrium": ">99"}
{"tautomer_a": "C=C(O)ON=C(O)O", "tautomer_b": "CC(=O)ONC(=O)O", "delta_h_a_to_b_kcal_per_mol": -35.4, "delta_g_a_to_b_kcal_per_mol": -35.8, "b_at_equilibrium": ">99"}